# Tautomeric equilibria (computed, isolated molecules, 298.15 K, machine-learned potential, ±1.8 kJ/mol)

| tautomer A | tautomer B | ΔH (A to B) (kJ/mol) | ΔG (A to B) (kJ/mol) | B at equilibrium (%) |
| --- | --- | --- | --- | --- |
| C=CCOC(O)=CC#CC | C=CCOC(=O)CC#CC | -78 | -77 | >99 |
| C=CCOC(O)=CC#N | C=CCOC(=O)CC#N | -70 | -71 | >99 |